## Enthalpies of homolysis (calculated, gas phase, 298.15 K, ±0.4 kcal/mol)

### CS(=O)CC#N

| bond | radicals formed | enthalpy of homolysis (kcal/mol) |
| --- | --- | --- |
| C-S | C[S]=O + [CH2]C#N | 44.3 |
| C-S | [CH3] + N#CC[S]=O | 56.1 |
| C-H | CS(=O)[CH]C#N + [H] | 94.0 |
| C-H | [CH2]S(=O)CC#N + [H] | 102.0 |
| C-C | [CH2]S(C)=O + [C]#N | 117.4 |

### C[Si](C)(C)CC#N

| bond | radicals formed | enthalpy of homolysis (kcal/mol) |
| --- | --- | --- |
| C-Si | C[Si](C)C + [CH2]C#N | 88.0 |
| C-H | C[Si](C)(C)[CH]C#N + [H] | 93.4 |
| C-Si | [CH3] + C[Si](C)CC#N | 93.5 |
| C-H | [CH2][Si](C)(C)CC#N + [H] | 101.5 |
| C-C | [CH2][Si](C)(C)C + [C]#N | 122.3 |